## Reaction thermochemistry, computed (gas phase, 298.15 K, machine-learned potential, ±0.02 eV)

| reaction | ΔH (eV) | Gibbs energy of reaction (eV) |
| --- | --- | --- |
| CNC(=O)CC=[N+]=[N-] + ClCl → CNC(=O)C(Cl)C=[N+]=[N-] + Cl | -1.285 | -1.243 |
| CNC(=O)CC=[N+]=[N-] + O → CN + [N-]=[N+]=CCC(=O)O | 0.276 | 0.260 |
| CNC(=O)CC=[N+]=[N-] + C → C=[N+]=[N-] + CCC(=O)NC | 0.062 | 0.012 |
| CNC(=O)CC=[N+]=[N-] + ClCl → [N-]=[N+]=CCC(=O)NCCl + Cl | -1.222 | -1.147 |
| CNC(=O)CC=[N+]=[N-] + O → CNC(=O)CCO + N#N | -2.682 | -2.612 |
| CNC(=O)CC=[N+]=[N-] + C → CC=[N+]=[N-] + CNC(C)=O | 0.059 | -0.073 |
| CN(CCl)C(=O)CN + ClCl → CN(C(=O)CN)C(Cl)Cl + Cl | -1.115 | -1.080 |
| CN(CCl)C(=O)CN + O → CN(CO)C(=O)CN + Cl | 0.076 | 0.145 |
| CN(CCl)C(=O)CN + C → CCN + CN(C=O)CCl | 0.322 | 0.244 |
| CN(CCl)C(=O)CN + ClCl → CN(CCl)C(=O)C(N)Cl + Cl | -1.294 | -1.263 |
| CN(CCl)C(=O)CN + C → CC(=O)N(C)CCl + CN | 0.189 | 0.114 |
| CN(CCl)C(=O)CN + O → CNCCl + NCC(=O)O | 0.091 | 0.036 |
| CC(N)CCBr + C → CC(C)N + CCBr | 0.134 | 0.047 |
| CC(N)CCBr → C=CC(C)N + Br | 0.771 | 0.310 |
| CC(N)CCBr + ClCl → CC(N)CC(Cl)Br + Cl | -1.179 | -1.150 |
| CC(N)CCBr + Cl → CC(N)CCCl + Br | 0.096 | 0.094 |
| CC(N)CCBr + N → CC(N)CCN + Br | 0.265 | 0.305 |
| CC(N)CCBr + C → CBr + CCC(C)N | 0.219 | 0.165 |
| CC(N)CCBr + ClCl → NC(CCl)CCBr + Cl | -1.250 | -1.228 |
| C=NCC#N + [H][H] → CNCC#N | -1.153 | -0.777 |
| C=NCC#N + ClCl → C=NC(Cl)C#N + Cl | -1.135 | -1.104 |
| C=NCC#N + O → C=NCC(N)=O | -0.980 | -0.495 |
| C=NCC#N + C → C#N + C=NCC | 0.214 | 0.202 |
| C=NCC#N + C → C=NC + CC#N | -0.069 | -0.110 |
| BrCC1CC1 + C → CBr + CC1CC1 | 0.206 | 0.157 |
| BrCC1CC1 + [H][H] → CCCCBr | -1.563 | -1.229 |
| BrCC1CC1 + [H][H] → CC(C)CBr | -1.641 | -1.294 |
| BrCC1CC1 + Cl → ClCC1CC1 + Br | 0.103 | 0.102 |
| BrCC1CC1 + ClCl → ClC1(CBr)CC1 + Cl | -1.230 | -1.199 |
| BrCC1CC1 + N → NCC1CC1 + Br | 0.252 | 0.279 |
| BrCC1CC1 + ClCl → ClC1CC1CBr + Cl | -1.187 | -1.173 |
| BrCC1CC1 → C=C1CC1 + Br | 1.183 | 0.742 |
| C#CCCC(O)Br → C#CCCC(=O)Br + [H][H] | 0.533 | 0.103 |
| C#CCCC(O)Br + C → C#CCCC + OCBr | 0.362 | 0.236 |
| C#CCCC(O)Br → C#CCC=CO + Br | 0.811 | 0.318 |
| C#CCCC(O)Br + C → C#CC + CCC(O)Br | 0.107 | 0.023 |
| C#CCCC(O)Br + ClCl → C#CCC(Cl)C(O)Br + Cl | -1.244 | -1.225 |
| C#CCCC(O)Br + Cl → C#CCCC(O)Cl + Br | 0.069 | 0.043 |
| C#CCCC(O)Br + ClCl → C#CC(Cl)CC(O)Br + Cl | -1.126 | -1.132 |
| C#CCCC(O)Br + N → C#CCCC(N)O + Br | 0.066 | 0.059 |
| CSCNC(=O)NCN + O → CSCN + NCNC(=O)O | 0.154 | 0.075 |
| CSCNC(=O)NCN + ClCl → CSC(Cl)NC(=O)NCN + Cl | -1.216 | -1.177 |
| CSCNC(=O)NCN + OO → CS(=O)CNC(=O)NCN + O | -2.309 | -2.244 |
| CSCNC(=O)NCN + O → CSCNC(=O)O + NCN | 0.204 | 0.152 |
| CSCNC(=O)NCN + ClCl → NCNC(=O)NCSCCl + Cl | -1.190 | -1.119 |
| N#CC1(CCO)CCC1 + C → CCC1(C#N)CCC1 + CO | 0.242 | 0.155 |
| N#CC1(CCO)CCC1 + [H][H] → CCCC(C#N)CCO | -1.416 | -1.125 |
| N#CC1(CCO)CCC1 + ClCl → N#CC1(C(Cl)CO)CCC1 + Cl | -1.306 | -1.276 |
| N#CC1(CCO)CCC1 → C=CC1(C#N)CCC1 + O | 0.459 | -0.023 |
| N#CC1(CCO)CCC1 + O → NC(=O)C1(CCO)CCC1 | -0.775 | -0.253 |
| N#CC1(CCO)CCC1 → N#CC1(CC=O)CCC1 + [H][H] | 0.818 | 0.443 |
| N#CC1(CCO)CCC1 + C → CC1(C#N)CCC1 + CCO | 0.135 | 0.044 |
| N#CC1(CCO)CCC1 + [H][H] → CCC(C)(C#N)CCO | -1.444 | -1.124 |
| C=CCC#CCOC + O → COCC#CCC(C)O | -0.616 | -0.126 |
| C=CCC#CCOC + ClCl → C=CC(Cl)C#CCOC + Cl | -1.145 | -1.120 |
| C=CCC#CCOC + Br → COCC#CCCCBr | -0.778 | -0.297 |
| C=CCC#CCOC + BrBr → COCC#CCC(Br)CBr | -1.308 | -0.783 |
| C=CCC#CCOC + [H][H] → CCCC#CCOC | -1.336 | -0.962 |
| C=CCC#CCOC + C=CC=C → COCC#CCC1CC=CCC1 | -1.764 | -1.107 |
| C=CCC#CCOC + ClCl → C=CCC#CC(Cl)OC + Cl | -1.311 | -1.292 |
| C=CCC#CCOC + Cl → COCC#CCC(C)Cl | -0.780 | -0.313 |
| NC1CCC(F)C(N)C1 + ClCl → NC1CCC(F)(Cl)C(N)C1 + Cl | -1.451 | -1.406 |
| NC1CCC(F)C(N)C1 + ClCl → NC1CC(N)C(Cl)CC1F + Cl | -1.358 | -1.331 |
| O=C=NCc1cccs1 + O[N+](=O)[O-] → O=C=NCc1ccc([N+](=O)[O-])s1 + O | -1.102 | -1.036 |
| O=C=NCc1cccs1 + O[N+](=O)[O-] → O=C=NCc1sccc1[N+](=O)[O-] + O | -1.218 | -1.119 |
| O=C=NCc1cccs1 + ClCl → O=C=NCc1sccc1Cl + Cl | -1.220 | -1.185 |
| O=C=NCc1cccs1 + C → CN=C=O + Cc1cccs1 | 0.115 | -0.006 |
| O=C=NCc1cccs1 + ClCl → O=C=NCc1cc(Cl)cs1 + Cl | -1.180 | -1.159 |
| O=C=NCc1cccs1 + ClCl → O=C=NC(Cl)c1cccs1 + Cl | -1.194 | -1.159 |